Geometry and vibrations of N#CCC(=O)/C=C(\O)Cc1ccccc1, C12H11NO2 (calculated, gas phase, Å, at the energy minimum)

26
N#CCC(=O)/C=C(\O)Cc1ccccc1
N -2.172 2.090 -1.919
C -1.096 2.130 -2.339
C 0.270 2.170 -2.849
C 1.318 1.523 -1.948
O 2.501 1.735 -2.244
C 0.912 0.707 -0.844
C 1.858 0.125 -0.049
O 3.154 0.282 -0.255
C 1.558 -0.739 1.139
C 0.100 -1.026 1.349
C -0.689 -0.172 2.118
C -2.050 -0.411 2.269
C -2.636 -1.512 1.655
C -1.855 -2.373 0.891
C -0.495 -2.129 0.740
H 0.571 3.202 -3.018
H 0.308 1.661 -3.813
H -0.132 0.552 -0.629
H 3.241 0.866 -1.054
H 2.123 -1.664 1.009
H 1.987 -0.240 2.011
H -0.236 0.688 2.595
H -2.651 0.262 2.863
H -3.694 -1.698 1.770
H -2.305 -3.231 0.413
H 0.110 -2.797 0.141

Vibrational wavenumbers, cm⁻¹: 7, 31, 40, 46, 101, 124, 155, 200, 258, 328, 343, 350, 376, 410, 449, 511, 533, 557, 618, 628, 633, 657, 711, 770, 809, 850, 859, 925, 934, 939, 943, 952, 961, 988, 989, 1008, 1020, 1051, 1102, 1174, 1192, 1200, 1203, 1227, 1232, 1257, 1311, 1333, 1335, 1363, 1402, 1447, 1466, 1482, 1490, 1537, 1635, 1642, 1658, 1679, 2301, 3044, 3071, 3088, 3123, 3173, 3174, 3190, 3199, 3200, 3211, 3241
Zero-point energy: 535 kJ/mol
Entropy at 298.15 K (vibrations below 60 cm^-1 counted as 60): 491.2 J/(mol K)
Rotational constants (GHz): 0.821, 0.422, 0.311